Computed positions (Å) and forces (kcal/mol/Å, ±0.2), distorted molecules. Atoms in the order of the SMILES, hydrogens last

**Cl[C@H]1CCN=N1**

Energy above the relaxed shape: 16.1 kcal/mol

{"atoms": ["Cl", "C", "C", "C", "N", "N", "H", "H", "H", "H", "H"],
 "positions": [[-0.553, -2.25, -0.549], [-0.317, -1.004, 0.55], [0.742, -0.011, 0.18], [0.068, 1.002, -0.676], [-1.401, 0.866, -0.1], [-1.547, -0.152, 0.568], [-0.149, -1.312, 1.528], [1.214, 0.518, 0.984], [1.627, -0.481, -0.459], [-0.115, 0.813, -1.696], [0.241, 2.032, -0.554]],
 "forces": [[-5.3, -38.6, -28.2], [6.3, 63.3, 12.2], [83.5, -14.8, -70.8], [-74.9, -15.5, 32.2], [11.1, 17.9, -9.1], [-8.4, -6.6, -4.5], [1.4, -28.3, 36.5], [-0.5, -4.1, 19.8], [-40.8, 14.5, 35.4], [7.8, -12.8, -30.4], [19.8, 25.1, 7.1]]}

**C=CCC#CCc1ccc(OC)cc1**

Energy above the relaxed shape: 3.7 kcal/mol

{"atoms": ["C", "C", "C", "C", "C", "C", "C", "C", "C", "C", "O", "C", "C", "C", "H", "H", "H", "H", "H", "H", "H", "H", "H", "H", "H", "H", "H", "H"],
 "positions": [[2.773, -1.239, 1.663], [3.868, -1.446, 0.936], [3.933, -1.437, -0.568], [2.656, -1.161, -1.221], [1.589, -0.937, -1.739], [0.29, -0.654, -2.348], [-0.731, -0.1, -1.378], [-0.367, 0.693, -0.299], [-1.325, 1.232, 0.561], [-2.673, 0.971, 0.339], [-3.689, 1.438, 1.114], [-3.333, 2.253, 2.211], [-3.052, 0.173, -0.741], [-2.089, -0.353, -1.584], [1.817, -1.048, 1.195], [2.814, -1.265, 2.742], [4.812, -1.642, 1.432], [4.671, -0.697, -0.889], [4.312, -2.402, -0.913], [-0.103, -1.569, -2.795], [0.434, 0.053, -3.17], [0.679, 0.894, -0.116], [-1.005, 1.845, 1.39], [-2.632, 1.66, 2.986], [-2.82, 3.159, 1.882], [-4.264, 2.522, 2.698], [-4.103, -0.026, -0.895], [-2.397, -0.973, -2.416]],
 "forces": [[-0.4, -0.1, 0.1], [0.5, 0.1, 0.0], [0.0, 0.1, 0.1], [-0.8, 0.3, -0.6], [0.9, -0.1, 0.6], [0.3, -0.3, -0.4], [-0.5, -0.2, -0.1], [-0.3, 0.2, 0.2], [0.1, 0.5, 0.4], [0.7, 0.1, -0.4], [1.6, 1.8, 4.0], [30.1, -28.5, 32.2], [-0.2, -0.6, -0.4], [-0.3, 0.1, -0.3], [0.1, -0.1, 0.0], [0.0, 0.0, -0.1], [-0.1, 0.1, 0.0], [-0.1, -0.1, 0.2], [0.1, -0.2, -0.1], [0.1, 0.2, 0.0], [-0.1, -0.2, 0.1], [0.2, 0.0, 0.1], [-0.1, -0.3, -0.3], [-35.0, 30.0, -38.2], [1.8, -1.6, 1.2], [1.3, -1.5, 1.4], [0.1, 0.0, 0.0], [0.1, 0.1, 0.3]]}